Electron affinities of radicals, computed (isolated molecules, 298.15 K, ±3 kJ/mol)

radical: anion; electron affinity (kJ/mol)
[CH2]S(=O)C(=O)C(=CC=C)C(F)F: C=CC=C(C(=O)S([CH2-])=O)C(F)F; 240
[CH2]C(=O)OC(=O)C(=CC=C)c1ccncc1: C=CC=C(C(=O)OC([CH2-])=O)c1ccncc1; 262
C=CC=C(C(=O)[S])c1ccc([N+](=O)[O-])cc1: C=CC=C(C(=O)[S-])c1ccc([N+](=O)[O-])cc1; 329